Bond strengths of CC(C)(Cc1ccccc1)C(N)=O (computed, gas phase, 298.15 K, ±0.6 kcal/mol):

bond: radicals formed; bond dissociation enthalpy (kcal/mol)
C-C: methyl radical, [CH3] + C[C](Cc1ccccc1)C(N)=O; 81.6
C-C: C[C](C)C(N)=O + benzyl radical, [CH2]c1ccccc1; 69.8
C-C: [CH2]C(C)(C)C(N)=O + phenyl radical, [c]1ccccc1; 103.5
C-C: C[C](C)Cc1ccccc1 + N[C]=O; 84.6
C-N: CC(C)([C]=O)Cc1ccccc1 + amino radical, [NH2]; 98.3
C-H: [CH2]C(C)(Cc1ccccc1)C(N)=O + hydrogen atom, [H]; 102.4
C-H: CC(C)([CH]c1ccccc1)C(N)=O + hydrogen atom, [H]; 89.2
C-H: CC(C)(Cc1[c]cccc1)C(N)=O + hydrogen atom, [H]; 112.2
C-H: CC(C)(Cc1c[c]ccc1)C(N)=O + hydrogen atom, [H]; 112.4
C-H: CC(C)(Cc1cc[c]cc1)C(N)=O + hydrogen atom, [H]; 112.8
N-H: CC(C)(Cc1ccccc1)C([NH])=O + hydrogen atom, [H]; 112.1